Calculated tautomeric equilibria (isolated molecules, 298.15 K, ±0.5 kcal/mol)

tautomer A: tautomer B, ΔH (A to B) (kcal/mol), ΔG (A to B) (kcal/mol)
c1c[nH]c2cnnc-2n1: c1cnc2n[nH]cc2n1, -21.0, -20.9
c1cnc2[nH]ncc2n1: c1cnc2n[nH]cc2n1, 6.0, 6.2
c1c[nH]c2nncc-2n1: c1cnc2n[nH]cc2n1, -15.6, -15.4
CSN1CCC(=C(C)O)C=C1O: CSN1CCC(C(C)=O)CC1=O, -23.4, -24.1
C=C(O)C1C=C(O)N(SC)CC1: CSN1CCC(C(C)=O)CC1=O, -29.0, -30.2
C=C(O)C1CCN(SC)C(=O)C1: CSN1CCC(C(C)=O)CC1=O, -10.7, -11.4
CSN1CCC(=C(C)O)CC1=O: CSN1CCC(C(C)=O)CC1=O, -10.4, -10.5
CC(=O)OC=C(O)C=CCN(C)C: CC(=O)OCC(=O)C=CCN(C)C, -6.4, -5.5
C=C(O)OC=C(O)C=CCN(C)C: CC(=O)OCC(=O)C=CCN(C)C, -32.1, -31.8
C=C(O)OCC(=O)C=CCN(C)C: CC(=O)OCC(=O)C=CCN(C)C, -24.0, -25.9